Conformers of NCc1cccc(C(F)F)c1, calculated (isolated molecules, atoms numbered as in the SMILES, hydrogens last, ±0.4 kJ/mol):

conformer  shape                                                  ΔE (kJ/mol)
1          H12-N1-C2-C3 68°; N1-C2-C3-C4 39°; C6-C7-C8-F9 152°    0.0
2          H12-N1-C2-C3 66°; N1-C2-C3-C4 -148°; C6-C7-C8-F9 30°   0.4
3          H12-N1-C2-C3 -59°; N1-C2-C3-C4 -89°; C6-C7-C8-F9 150°  0.6